Computed positions (Å), relaxed molecules. Atoms in the order of the SMILES, hydrogens last

Positions:
O1 1.875 2.380 0.759
C2 2.372 2.037 -0.453
C3 1.900 1.103 -1.290
C4 0.738 0.242 -1.037
C5 -0.159 -0.048 -2.072
C6 -1.270 -0.849 -1.852
C7 -1.521 -1.381 -0.591
C8 -0.623 -1.101 0.424
O9 -0.813 -1.696 1.678
C10 -1.470 -0.953 2.587
F11 -0.841 0.194 2.863
F12 -2.700 -0.630 2.189
F13 -1.558 -1.657 3.698
C14 0.502 -0.318 0.223
H15 1.050 1.906 0.913
H16 3.228 2.641 -0.710
H17 2.391 1.021 -2.249
H18 0.022 0.366 -3.054
H19 -1.950 -1.060 -2.664
H20 -2.379 -2.004 -0.393
H21 1.205 -0.191 1.034

Bonds of each atom but hydrogen, with their lengths:
O1: C2 1.354, H15 0.964
C2: O1 1.354, C3 1.340, H16 1.079
C3: C2 1.340, C4 1.468, H17 1.081
C4: C3 1.468, C5 1.400, C14 1.399
C5: C4 1.400, C6 1.387, H18 1.081
C6: C5 1.387, C7 1.391, H19 1.080
C7: C6 1.391, C8 1.384, H20 1.079
C8: C7 1.384, O9 1.401, C14 1.385
O9: C8 1.401, C10 1.345
C10: O9 1.345, F11 1.337, F12 1.333, F13 1.318
F11: C10 1.337
F12: C10 1.333
F13: C10 1.318
C14: C4 1.399, C8 1.385, H21 1.081

Double bond: C2=C3
Aromatic bonds: C4:C5, C4:C14, C5:C6, C6:C7, C7:C8, C8:C14

SMILES: O/C=C\c1cccc(OC(F)(F)F)c1

Positions:
C1 2.049 -2.263 0.948
C2 1.133 -2.351 0.171
C3 -0.013 -2.414 -0.746
N4 -0.152 -1.236 -1.578
C5 -0.595 -0.029 -1.152
S6 -1.069 1.126 -2.272
N7 -0.640 0.134 0.186
C8 -1.047 1.374 0.816
C9 0.112 2.323 1.080
O10 0.893 2.583 -0.063
H11 2.871 -2.191 1.616
H12 -0.924 -2.575 -0.165
H13 0.107 -3.268 -1.408
H14 -0.141 -1.342 -2.576
H15 -0.079 -0.492 0.744
H16 -1.778 1.841 0.160
H17 -1.537 1.134 1.761
H18 -0.303 3.246 1.498
H19 0.783 1.896 1.828
H20 0.332 2.505 -0.846

Bonds of each atom but hydrogen, with their lengths:
C1: C2 1.204, H11 1.062
C2: C1 1.204, C3 1.469
C3: C2 1.469, N4 1.449, H12 1.092, H13 1.087
N4: C3 1.449, C5 1.354, H14 1.004
C5: N4 1.354, S6 1.677, N7 1.349
S6: C5 1.677
N7: C5 1.349, C8 1.449, H15 1.009
C8: N7 1.449, C9 1.521, H16 1.088, H17 1.091
C9: C8 1.521, O10 1.409, H18 1.095, H19 1.092
O10: C9 1.409, H20 0.966

Double bond: C5=S6
Triple bond: C1#C2

SMILES: C#CCNC(=S)NCCO

Positions:
C1 4.517 -1.007 -1.530
C2 3.454 -0.374 -1.033
C3 2.491 -0.983 -0.055
C4 1.130 -1.140 -0.659
C5 0.025 -0.521 -0.217
C6 -1.246 -0.733 -0.896
N7 -2.419 -0.262 -0.657
C8 -2.748 0.589 0.358
C9 -3.977 1.123 0.619
C10 -3.832 1.946 1.774
C11 -2.528 1.855 2.137
O12 -1.845 1.038 1.294
H13 5.173 -0.529 -2.243
H14 4.756 -2.019 -1.232
H15 3.234 0.637 -1.354
H16 2.418 -0.359 0.838
H17 2.871 -1.961 0.253
H18 1.060 -1.786 -1.529
H19 0.068 0.133 0.641
H20 -1.193 -1.400 -1.754
H21 -4.861 0.935 0.039
H22 -4.590 2.525 2.270
H23 -1.956 2.289 2.936

Bonds of each atom but hydrogen, with their lengths:
C1: C2 1.333, H13 1.080, H14 1.082
C2: C1 1.333, C3 1.502, H15 1.083
C3: C2 1.502, C4 1.497, H16 1.092, H17 1.094
C4: C3 1.497, C5 1.341, H18 1.086
C5: C4 1.341, C6 1.457, H19 1.080
C6: C5 1.457, N7 1.286, H20 1.088
N7: C6 1.286, C8 1.365
C8: N7 1.365, C9 1.365, O12 1.376
C9: C8 1.365, C10 1.426, H21 1.074
C10: C9 1.426, C11 1.357, H22 1.075
C11: C10 1.357, O12 1.358, H23 1.074
O12: C8 1.376, C11 1.358

Double bonds: C1=C2, C4=C5, C6=N7
Aromatic bonds: C8:C9, C8:O12, C9:C10, C10:C11, C11:O12

SMILES: C=CC/C=C/C=N\c1ccco1

Positions:
C1 4.055 -0.055 0.464
C2 2.662 0.289 0.911
O3 2.458 0.912 1.936
C4 1.530 -0.180 0.028
C5 0.190 0.455 0.365
O6 -0.183 0.186 1.706
C7 -0.930 -0.116 -0.495
O8 -1.106 -1.495 -0.167
C9 -2.229 0.664 -0.349
C10 -3.335 0.139 -1.250
O11 -3.810 -1.136 -0.864
H12 4.770 0.207 1.237
H13 4.285 0.493 -0.450
H14 4.122 -1.117 0.228
H15 1.794 0.017 -1.015
H16 1.454 -1.266 0.126
H17 0.249 1.536 0.200
H18 0.545 0.506 2.252
H19 -0.617 -0.102 -1.542
H20 -1.118 -1.529 0.797
H21 -2.553 0.636 0.692
H22 -2.032 1.708 -0.607
H23 -4.192 0.809 -1.212
H24 -2.979 0.120 -2.288
H25 -3.031 -1.679 -0.704

Bonds of each atom but hydrogen, with their lengths:
C1: C2 1.503, H12 1.085, H13 1.090, H14 1.090
C2: C1 1.503, O3 1.217, C4 1.510
O3: C2 1.217
C4: C2 1.510, C5 1.521, H15 1.094, H16 1.093
C5: C4 1.521, O6 1.418, C7 1.523, H17 1.095
O6: C5 1.418, H18 0.965
C7: C5 1.523, O8 1.428, C9 1.522, H19 1.093
O8: C7 1.428, H20 0.965
C9: C7 1.522, C10 1.520, H21 1.091, H22 1.093
C10: C9 1.520, O11 1.414, H23 1.088, H24 1.098
O11: C10 1.414, H25 0.963

Double bond: C2=O3

SMILES: CC(=O)C[C@H](O)[C@@H](O)CCO

Positions:
C1 -0.755 -1.584 2.592
O2 -1.947 -0.845 2.421
C3 -2.080 -0.378 1.111
C4 -3.302 0.500 0.849
C5 -2.422 1.328 -0.113
C6 -1.171 0.784 0.627
C7 0.087 0.504 -0.130
C8 0.082 -0.307 -1.266
C9 1.257 -0.576 -1.960
C10 2.476 -0.040 -1.546
C11 3.737 -0.302 -2.319
C12 2.483 0.769 -0.412
C13 1.309 1.035 0.284
H14 -0.710 -2.424 1.892
H15 0.128 -0.957 2.437
H16 -0.753 -1.963 3.610
H17 -2.024 -1.213 0.400
H18 -4.201 0.026 0.464
H19 -3.540 1.066 1.750
H20 -2.556 2.407 -0.130
H21 -2.468 0.945 -1.130
H22 -0.962 1.419 1.491
H23 -0.847 -0.738 -1.617
H24 1.225 -1.213 -2.835
H25 3.703 -1.273 -2.809
H26 3.882 0.453 -3.093
H27 4.609 -0.278 -1.667
H28 3.417 1.192 -0.065
H29 1.340 1.664 1.166

Bonds of each atom but hydrogen, with their lengths:
C1: O2 1.413, H14 1.094, H15 1.094, H16 1.086
O2: C1 1.413, C3 1.397
C3: O2 1.397, C4 1.527, C6 1.553, H17 1.098
C4: C3 1.527, C5 1.544, H18 1.087, H19 1.090
C5: C4 1.544, C6 1.552, H20 1.087, H21 1.088
C6: C3 1.553, C5 1.552, C7 1.495, H22 1.092
C7: C6 1.495, C8 1.396, C13 1.395
C8: C7 1.396, C9 1.391, H23 1.083
C9: C8 1.391, C10 1.395, H24 1.083
C10: C9 1.395, C11 1.502, C12 1.393
C11: C10 1.502, H25 1.088, H26 1.091, H27 1.089
C12: C10 1.393, C13 1.390, H28 1.082
C13: C7 1.395, C12 1.390, H29 1.084

Aromatic bonds: C7:C8, C7:C13, C8:C9, C9:C10, C10:C12, C12:C13

SMILES: CO[C@H]1CC[C@@H]1c1ccc(C)cc1

Positions:
C1 -1.624 -1.789 1.482
S2 -1.788 -0.372 0.381
C3 -0.051 -0.025 0.145
F4 0.533 0.405 1.338
C5 0.135 1.059 -0.893
C6 1.596 1.375 -1.139
Cl7 2.440 -0.011 -1.894
H8 -1.134 -1.495 2.406
H9 -2.629 -2.139 1.703
H10 -1.068 -2.587 0.996
H11 0.469 -0.941 -0.132
H12 -0.341 0.752 -1.823
H13 -0.359 1.965 -0.539
H14 2.117 1.590 -0.211
H15 1.705 2.211 -1.821

Bonds of each atom but hydrogen, with their lengths:
C1: S2 1.802, H8 1.086, H9 1.087, H10 1.087
S2: C1 1.802, C3 1.787
C3: S2 1.787, F4 1.396, C5 1.512, H11 1.089
F4: C3 1.396
C5: C3 1.512, C6 1.515, H12 1.089, H13 1.091
C6: C5 1.515, Cl7 1.790, H14 1.086, H15 1.084
Cl7: C6 1.790

SMILES: CS[C@H](F)CCCl